# Deprotonation enthalpies, calculated (gas phase, 298.15 K, from a machine-learned potential, ±0.02 eV)

## C=CC=C(C(=O)CF)N(C)C

ion formed: atom, deprotonation enthalpy (eV)
C=CC=C(C(=O)[CH-]F)N(C)C: C, 15.375

## O=[N+]([O-])C1CCN1

O=[N+]([O-])[C-]1CCN1: C, 15.648